Calculated positions (Å) and forces (kJ/mol/Å, ±0.9), one bond to hydrogen stretched or pressed. Atoms in the order of the SMILES, hydrogens last

| molecule | bond | relaxed length (Å) | length (Å) | force on H, away from its neighbour (kJ/mol/Å) | energy above the relaxed shape (kJ/mol) |
| --- | --- | --- | --- | --- | --- |
| C=C(/C=C/c1ccc(C)cc1)CC#N | C12–H27 | 1.091 | 1.004 | 350.7 | 13.9 |
| C/N=N/C[S@](C)=O | C1–H10 | 1.089 | 1.001 | 361.8 | 14.5 |
| C=C(C)/C(CC1CC1)=N/C | C10–H23 | 1.092 | 1.311 | -368.9 | 49.7 |
| CS[C@H]1C(=O)OC[C@@H]1Cl | C7–H15 | 1.084 | 0.998 | 368.7 | 14.7 |
| Sc1ccc(C2CC2)cc1 | C6–H14 | 1.082 | 1.189 | -264.4 | 15.9 |
| C[C@H](CC(N)=O)OC(=O)CB(O)O | N5–H21 | 1.001 | 0.922 | 470.3 | 17.2 |

C=C(/C=C/c1ccc(C)cc1)CC#N:

27
positions, forces
C 3.015 -1.485 -2.583 -1.8 -0.7 1.6
C 2.071 -0.569 -2.324 7.7 -3.7 5.7
C 1.287 -0.633 -1.097 1.2 2.7 -4.2
C 0.320 0.234 -0.749 -0.8 -1.9 3.7
C -0.480 0.194 0.477 2.5 -0.5 -2.6
C -1.516 1.119 0.635 -2.7 0.8 1.7
C -2.313 1.121 1.771 1.8 -0.7 -0.9
C -2.099 0.200 2.796 -1.2 1.7 -1.4
C -2.951 0.215 4.033 -3.0 2.5 1.6
C -1.062 -0.720 2.643 1.7 -3.0 1.2
C -0.265 -0.726 1.508 -0.1 0.5 -0.6
C 1.768 0.569 -3.271 315.6 15.0 90.4
C 2.592 0.561 -4.476 10.4 0.4 -3.8
N 3.247 0.549 -5.428 -2.5 -0.1 2.6
H 3.607 -1.456 -3.485 1.0 0.7 -1.0
H 3.203 -2.284 -1.881 -0.5 -0.1 0.1
H 1.532 -1.459 -0.442 -0.1 -1.8 1.6
H 0.077 1.052 -1.418 -0.4 1.1 -1.3
H -1.701 1.842 -0.150 0.1 0.2 0.2
H -3.111 1.846 1.862 -1.0 0.4 0.2
H -4.008 0.294 3.779 2.0 -0.3 0.7
H -2.702 1.067 4.666 0.0 -1.1 -0.8
H -2.807 -0.690 4.619 0.1 -0.4 -0.2
H -0.877 -1.444 3.426 -0.3 0.8 -1.1
H 0.531 -1.453 1.430 0.6 -0.5 0.0
H 1.917 1.524 -2.764 6.6 0.5 2.3
H 0.804 0.535 -3.551 -337.1 -12.6 -95.8

C/N=N/C[S@](C)=O:

15
positions, forces
C -2.246 1.712 -0.351 -226.0 -222.0 -128.9
N -1.594 0.466 -0.737 -4.0 -12.8 -6.0
N -0.371 0.481 -0.518 -1.6 5.5 1.9
C 0.261 -0.777 -0.880 2.4 -1.5 -0.9
S 0.721 -1.703 0.626 -1.9 -1.3 -1.4
C 1.887 -0.493 1.250 2.5 1.2 0.1
O 1.512 -2.857 0.144 -0.1 0.8 0.4
H -3.024 1.467 0.371 -2.0 -3.2 -4.0
H -2.735 2.117 -1.234 -3.4 -4.1 -1.1
H -1.594 2.368 0.032 236.0 236.9 138.1
H -0.402 -1.433 -1.444 -0.1 1.1 1.1
H 1.191 -0.587 -1.415 -0.9 0.0 0.2
H 2.682 -0.372 0.516 -1.3 -0.1 1.1
H 1.369 0.447 1.429 0.2 -0.5 -0.4
H 2.288 -0.895 2.177 0.0 0.0 -0.1

C=C(C)/C(CC1CC1)=N/C:

25
positions, forces
C 1.448 -1.874 -1.162 -3.0 2.1 3.6
C 1.576 -0.545 -1.042 0.5 -1.7 -2.3
C 2.463 0.232 -1.968 0.5 -2.0 1.4
C 0.841 0.231 -0.009 -2.4 -10.4 -0.4
C -0.081 -0.523 0.926 4.5 -3.6 -0.7
C -1.430 -0.784 0.296 3.6 0.3 -2.2
C -2.530 0.222 0.463 -3.9 0.9 -1.3
C -2.601 -1.102 1.177 -0.8 1.1 0.6
N 1.032 1.496 -0.028 -23.2 10.4 37.1
C 0.362 2.390 0.890 -113.8 -145.7 230.4
H 0.811 -2.461 -0.518 1.2 0.9 -1.7
H 1.989 -2.407 -1.931 1.0 -0.7 -1.0
H 2.950 -0.437 -2.674 0.1 0.9 0.1
H 1.888 0.977 -2.514 -1.0 1.8 -1.7
H 3.219 0.778 -1.407 0.8 0.2 0.0
H -0.227 0.036 1.849 0.9 -5.0 -4.4
H 0.388 -1.465 1.210 0.2 -0.1 -2.2
H -1.396 -1.293 -0.658 -0.5 0.0 1.0
H -2.320 1.099 1.057 0.8 -1.1 0.1
H -3.203 0.386 -0.366 0.8 -0.6 0.7
H -2.431 -1.102 2.244 0.3 0.3 0.7
H -3.320 -1.828 0.832 -0.1 -0.5 -0.4
H -0.182 1.827 1.941 149.8 173.9 -289.3
H 1.081 3.135 1.226 -4.7 -10.2 17.6
H -0.419 2.920 0.345 -11.7 -11.2 14.1

CS[C@H]1C(=O)OC[C@@H]1Cl:

16
positions, forces
C -0.706 -2.521 0.219 -2.0 4.5 0.7
S 0.734 -1.452 0.036 -0.5 -1.1 0.8
C -0.062 0.038 -0.632 1.9 2.3 0.7
C -1.035 0.592 0.395 7.3 2.2 0.0
O -2.162 0.249 0.591 -5.3 -1.5 1.2
O -0.420 1.558 1.120 -7.3 -4.3 0.1
C 0.930 1.733 0.680 -70.2 -344.8 -7.1
C 0.986 1.134 -0.720 -3.3 -7.6 1.1
Cl 0.494 2.338 -1.942 0.2 1.8 1.7
H -0.326 -3.469 0.589 1.5 -2.5 1.1
H -1.414 -2.103 0.928 1.0 -1.1 -1.9
H -1.188 -2.675 -0.743 -0.1 -0.2 -0.4
H -0.556 -0.181 -1.573 -1.3 -0.7 -1.8
H 1.591 1.185 1.351 0.0 -6.5 -0.5
H 1.141 2.708 0.698 76.5 360.6 5.3
H 1.974 0.783 -0.997 1.5 -0.8 -0.8

Sc1ccc(C2CC2)cc1:

20
positions, forces
S -2.824 -0.745 3.169 0.8 0.4 -0.8
C -1.615 -0.521 1.902 -0.6 1.4 -1.2
C -1.656 0.536 0.994 -0.5 -2.3 3.0
C -0.678 0.658 0.017 3.5 -1.0 -1.2
C 0.364 -0.266 -0.086 4.7 -11.0 4.8
C 1.421 -0.158 -1.120 170.1 -175.1 7.6
C 1.092 0.347 -2.502 3.7 -6.1 -1.7
C 1.912 1.191 -1.577 7.0 -2.2 0.6
C 0.390 -1.320 0.828 -0.6 3.1 -1.7
C -0.582 -1.451 1.812 -0.8 0.5 -0.8
H -3.519 0.366 2.910 -0.2 -0.1 0.1
H -2.451 1.267 1.048 -0.3 0.4 -0.5
H -0.735 1.490 -0.672 -0.6 1.5 -1.0
H 2.242 -1.016 -1.066 -183.7 189.9 -10.6
H 0.067 0.639 -2.682 -0.6 -0.8 0.7
H 1.587 -0.122 -3.339 -1.0 1.0 0.3
H 2.966 1.298 -1.783 -0.6 0.3 -0.6
H 1.444 2.056 -1.131 -1.0 1.0 2.1
H 1.186 -2.051 0.771 0.4 -0.1 -0.1
H -0.535 -2.277 2.508 0.0 -0.6 1.2

C[C@H](CC(N)=O)OC(=O)CB(O)O:

25
positions, forces
C 1.679 0.316 -2.319 -1.1 -1.7 2.3
C 1.010 0.894 -1.093 -0.1 1.5 -1.8
C 1.730 0.540 0.216 -0.5 -2.6 -2.4
C 1.448 -0.882 0.654 -8.0 -7.9 4.0
N 2.402 -1.803 0.352 -412.6 -126.9 154.3
O 0.410 -1.185 1.212 0.8 3.8 -0.7
O -0.324 0.354 -1.095 1.1 -0.6 -0.3
C -1.177 0.868 -0.198 -0.5 -2.9 -0.5
O -0.923 1.858 0.457 -0.1 2.3 1.2
C -2.439 0.084 -0.085 0.4 2.7 0.7
B -2.793 -0.232 1.432 -0.3 -0.1 0.8
O -3.540 -1.340 1.686 -0.6 -0.7 1.4
O -2.443 0.597 2.445 -0.1 0.1 -0.2
H 1.725 -0.771 -2.252 0.2 0.9 -0.2
H 2.691 0.707 -2.411 0.4 0.6 -0.3
H 1.120 0.583 -3.213 -0.2 0.2 -0.8
H 0.942 1.979 -1.161 0.4 -1.1 0.1
H 1.371 1.191 1.007 0.0 0.7 2.2
H 2.797 0.714 0.073 1.3 0.0 0.3
H 2.271 -2.740 0.689 -5.2 2.5 -0.4
H 3.235 -1.549 0.050 423.9 130.0 -156.8
H -2.398 -0.814 -0.692 0.3 -1.5 -0.9
H -3.249 0.715 -0.464 0.1 0.1 -0.2
H -3.721 -1.426 2.624 0.3 0.3 -1.4
H -1.893 1.318 2.114 0.1 0.2 -0.1